Vibrations, calculated (isolated molecules, harmonic):

**C=C(CO/C=C/S(C)(=O)=O)[C@H]1CO1, C8H12O4S**

Frequencies (harmonic, cm-1): 27, 35, 60, 78, 109, 154, 165, 219, 228, 264, 276, 314, 330, 350, 403, 425, 503, 512, 521, 575, 661, 747, 764, 773, 794, 877, 885, 912, 948, 964, 974, 982, 990, 1004, 1032, 1057, 1102, 1158, 1169, 1173, 1216, 1258, 1280, 1285, 1305, 1351, 1354, 1376, 1391, 1437, 1457, 1462, 1462, 1501, 1525, 1668, 1705, 3054, 3059, 3111, 3114, 3130, 3149, 3164, 3173, 3211, 3212, 3236, 3248
Zero-point energy: 516.8 kJ/mol
Entropy at 298.15 K (vibrations below 60 cm^-1 counted as 60): 491.9 J/(mol K)
Rotational constants (GHz): 1.223, 0.385, 0.360

**C=C(CO/C=C\S(C)(=O)=O)[C@H]1CO1, C8H12O4S**

Frequencies (harmonic, cm-1): 15, 40, 54, 65, 80, 135, 158, 218, 223, 244, 263, 284, 339, 346, 376, 411, 483, 535, 549, 630, 666, 712, 739, 758, 778, 840, 883, 923, 950, 952, 978, 981, 985, 1011, 1038, 1053, 1092, 1132, 1155, 1170, 1172, 1245, 1279, 1283, 1304, 1349, 1372, 1381, 1410, 1440, 1458, 1460, 1468, 1508, 1525, 1676, 1712, 3028, 3060, 3092, 3113, 3130, 3149, 3153, 3165, 3178, 3235, 3240, 3252
Zero-point energy: 514.9 kJ/mol
Entropy at 298.15 K (vibrations below 60 cm^-1 counted as 60): 499.0 J/(mol K)
Rotational constants (GHz): 1.307, 0.417, 0.360

**CSc1cccc(S(=O)(=O)NCCN)c1, C9H14N2O2S2**

Frequencies (harmonic, cm-1): 15, 32, 47, 55, 101, 116, 149, 174, 198, 226, 253, 258, 286, 303, 337, 354, 371, 434, 438, 472, 487, 553, 567, 597, 638, 676, 697, 749, 791, 802, 817, 860, 888, 916, 932, 976, 987, 992, 998, 1005, 1012, 1098, 1103, 1120, 1134, 1144, 1188, 1192, 1202, 1279, 1304, 1335, 1342, 1361, 1378, 1386, 1421, 1442, 1444, 1478, 1493, 1496, 1503, 1514, 1617, 1631, 1663, 3011, 3048, 3048, 3107, 3117, 3140, 3151, 3180, 3201, 3221, 3222, 3510, 3517, 3606
Zero-point energy: 609.5 kJ/mol
Entropy at 298.15 K (vibrations below 60 cm^-1 counted as 60): 532.0 J/(mol K)
Rotational constants (GHz): 0.870, 0.258, 0.236

**C=CO[C@H](/C=C\C(C)(C)C)C(N)=O, C10H17NO2**

Frequencies (harmonic, cm-1): 34, 56, 71, 91, 123, 139, 175, 224, 248, 250, 293, 296, 312, 334, 346, 362, 376, 392, 422, 480, 523, 552, 618, 628, 667, 715, 720, 753, 780, 855, 905, 926, 950, 960, 969, 972, 991, 1006, 1037, 1054, 1060, 1102, 1109, 1228, 1240, 1247, 1267, 1296, 1338, 1347, 1361, 1382, 1397, 1402, 1422, 1445, 1453, 1487, 1493, 1501, 1512, 1518, 1540, 1613, 1679, 1709, 1767, 3023, 3025, 3028, 3095, 3098, 3104, 3108, 3117, 3118, 3128, 3140, 3162, 3175, 3208, 3270, 3602, 3740
Zero-point energy: 679.8 kJ/mol
Entropy at 298.15 K (vibrations below 60 cm^-1 counted as 60): 501.8 J/(mol K)
Rotational constants (GHz): 1.329, 0.474, 0.438

**C[C@H](C#N)CCO, C5H9NO**

Frequencies (harmonic, cm-1): 56, 141, 154, 216, 235, 259, 286, 342, 496, 541, 593, 755, 873, 902, 984, 1032, 1080, 1106, 1132, 1165, 1212, 1267, 1302, 1328, 1379, 1390, 1421, 1460, 1480, 1504, 1510, 1532, 2288, 3020, 3047, 3049, 3064, 3081, 3104, 3130, 3138, 3866
Zero-point energy: 358.4 kJ/mol
Entropy at 298.15 K (vibrations below 60 cm^-1 counted as 60): 370.7 J/(mol K)
Rotational constants (GHz): 3.485, 1.903, 1.441